Computed isomers of C2H3BrClN (gas phase, 298.15 K, ±0.15 kcal/mol)

| isomer | ΔH relative to the lowest isomer listed (kcal/mol) |
| --- | --- |
| Cl[C@H]1N[C@H]1Br | 2.1 |
| Cl[C@H]1N[C@@H]1Br | 0.0 |